Geometry (computed, gas phase, Å, at the energy minimum)

27
C12H10FN3O
F 0.81 5.66 -0.96
H -0.27 6.90 1.05
H 0.84 2.86 -1.42
C -0.09 3.79 0.33
C -0.82 3.80 1.57
H -0.96 -5.88 -2.00
C -0.24 -3.88 -1.79
N 0.05 1.48 -0.11
H -0.17 -0.77 0.31
C -0.46 -5.17 -1.35
C 0.17 5.11 0.06
C 0.61 -4.65 0.73
N 0.59 -1.64 -1.45
C 0.29 -0.69 -0.68
O 0.53 0.57 -1.08
H 0.97 -4.96 1.71
N -0.35 5.90 1.03
C 0.83 -3.35 0.30
H -1.44 5.52 2.83
C 0.38 -2.95 -0.96
C -0.96 5.10 1.97
C 0.31 2.68 -0.49
H -0.20 -6.58 0.25
H -1.19 2.93 2.08
C -0.04 -5.57 -0.08
H 1.36 -2.65 0.93
H -0.56 -3.56 -2.78

Structure: Fc1[nH]ccc1/C=N/O/C=N/c1ccccc1

27
C12H10FN3O
C -1.50 -0.19 0.24
F -4.46 1.56 1.09
H -2.41 -2.20 0.05
C -3.45 0.76 0.77
C 2.04 -0.30 -1.67
N -3.67 -0.55 0.58
C -2.12 1.07 0.58
H 2.26 -2.76 1.30
H -2.34 3.18 0.99
H 2.74 -0.36 1.64
C 2.47 -0.73 0.66
N -0.43 2.88 0.60
C 2.20 -2.08 0.46
C -1.62 2.42 0.73
N 2.67 1.54 -0.21
C 1.77 -1.65 -1.86
H 1.50 -2.01 -2.85
H -0.46 -0.34 0.03
C 1.72 2.30 0.10
C 2.38 0.17 -0.41
C 1.85 -2.55 -0.80
C -2.47 -1.15 0.25
H 1.64 -3.60 -0.95
H -4.56 -1.00 0.66
H 1.98 0.39 -2.50
O 0.45 1.83 0.25
H 1.83 3.36 0.27

Structure: Fc1[nH]ccc1/C=N\O/C=N\c1ccccc1

41
C14H19FN6O
C -1.36 1.52 0.57
C -2.23 -2.03 0.77
C -0.25 0.97 1.46
N 1.02 -0.81 -0.76
H -1.18 2.58 0.40
C 2.80 1.87 -2.55
H 0.71 1.14 0.97
H -2.84 1.98 2.06
H -0.98 -0.79 -1.25
F 4.00 0.25 0.31
N 1.92 2.14 -3.56
H 0.12 1.57 -4.31
H -2.40 -2.82 0.03
H -2.97 -0.41 -0.48
H 1.57 -0.87 0.09
C -3.19 -0.88 0.48
N 0.49 0.41 -2.65
C 2.55 0.87 -1.57
N 4.46 1.89 -1.26
C -0.77 -1.61 0.76
C -0.37 -0.51 1.79
C 3.66 0.93 -0.77
C -2.76 1.39 1.15
C -0.30 -1.41 -0.68
H -0.22 1.53 2.40
H -0.29 -2.40 -1.17
C 0.85 1.39 -3.53
H -1.05 -0.63 2.64
H -4.21 -1.26 0.44
N 0.90 -1.26 2.02
C 1.32 0.13 -1.66
H 0.88 -3.16 0.96
H -0.26 -3.06 2.33
H -3.49 1.78 0.43
H -1.31 1.05 -0.41
C 0.24 -2.49 1.54
O -3.11 0.07 1.53
N 3.96 2.49 -2.37
H -2.48 -2.44 1.75
H 1.21 -1.29 2.98
H 5.35 2.17 -0.89

Structure: Fc1[nH]nc2ncnc(NC[C@]34CCOCCC[C@@H]3NC4)c12

26
C9H12FN3S
C -0.20 0.51 -0.60
H -1.53 -0.18 3.77
H -1.17 0.92 -0.90
C 1.53 0.13 1.17
N 0.57 -0.08 -1.42
H 1.56 -0.95 1.00
H 0.75 -0.07 4.76
C 0.17 -0.24 -2.75
N 0.40 -0.69 -4.98
C 0.16 0.68 0.85
H -1.91 0.43 1.42
C 0.61 -0.27 3.70
C -1.06 -0.18 -3.37
C -0.72 0.29 3.21
C 1.04 -0.57 -3.82
H 2.10 -0.72 -3.77
H -0.94 -1.03 1.52
F -2.27 0.06 -2.88
H 0.65 -1.35 3.55
H 2.29 0.57 0.53
C -0.93 0.04 1.72
N -0.90 -0.45 -4.67
H 0.16 1.76 1.06
H -0.75 1.36 3.41
S 2.02 0.49 2.87
H -1.60 -0.49 -5.38

Structure: Fc1[nH]ncc1/N=C/[C@H]1CCCSC1

26
C9H12FN3S
H 3.28 1.51 -0.80
H -3.68 2.23 1.08
H 3.75 -0.85 -0.16
N -4.21 1.11 -0.60
C 0.44 -0.12 0.40
C 2.48 0.76 -0.85
H 1.22 1.89 0.48
C -2.66 -0.47 -0.36
C -0.36 0.09 1.65
S 1.86 -1.92 -1.17
H -4.09 -0.46 -1.91
C 0.95 -1.56 0.34
C -2.46 0.40 0.68
H 0.12 -2.27 0.37
H 0.21 0.04 2.58
C 1.61 0.87 0.40
H 2.23 0.69 1.28
H 1.89 0.99 -1.74
C -3.48 1.36 0.48
N -3.69 -0.03 -1.10
N -1.60 0.34 1.79
H 1.59 -1.77 1.20
H 3.71 -0.67 -1.91
F -2.06 -1.61 -0.66
H -0.18 0.07 -0.47
C 3.10 -0.62 -1.01

Structure: Fc1[nH]ncc1/N=C\[C@H]1CCCSC1

35
C17H15FN2
H 0.12 -3.17 1.89
C -0.80 2.53 -0.76
N 2.83 1.31 -2.84
C 0.37 -1.35 -0.81
C 2.28 0.13 -0.83
C 2.50 -0.17 0.53
C -1.31 -1.62 2.25
H -0.39 3.34 -1.35
C -0.44 2.39 0.58
H -1.08 -3.01 0.62
C -2.37 -0.74 1.57
C -2.20 0.58 -0.57
H -3.03 -0.35 2.35
F -0.65 -1.91 -1.47
C 1.21 -0.47 -1.53
C -0.95 1.34 1.33
C -1.83 0.41 0.76
C 1.78 0.66 -3.41
H -0.67 -1.01 2.89
H 3.33 0.29 1.05
H -1.83 -2.31 2.92
H 1.60 0.88 -4.45
C -1.69 1.63 -1.33
H 3.90 1.53 -1.11
C 0.54 -1.61 0.52
H -1.97 1.73 -2.37
H -2.87 -0.13 -1.03
H 1.79 -1.23 2.23
C 1.64 -1.01 1.18
H -0.66 1.24 2.37
N 0.97 -0.21 -2.84
H -2.99 -1.36 0.93
C 3.07 1.03 -1.58
C -0.44 -2.45 1.30
H 0.25 3.09 1.03

Structure: Fc1c(CCCc2ccccc2)ccc2cncnc12